Effects of one substituent, calculated (isolated molecules, 298.15 K, machine-learned potential, ±0.5 kcal/mol)

Bond dissociation enthalpy

substituent: molecule | product | bond dissociation enthalpy (kcal/mol)
methylsulfonyl: CN(C)CNC(=O)CS(C)(=O)=O | CN(C)[CH]NC(=O)CS(C)(=O)=O + [H] | 91.8
methylthio: CSCC(=O)NCN(C)C | CSCC(=O)N[CH]N(C)C + [H] | 92.3
methoxycarbonyl: COC(=O)CC(=O)NCN(C)C | COC(=O)CC(=O)N[CH]N(C)C + [H] | 92.3
tert-butyl: CN(C)CNC(=O)CC(C)(C)C | CN(C)[CH]NC(=O)CC(C)(C)C + [H] | 93.0
hydroxy: CN(C)CNC(=O)CO | CN(C)[CH]NC(=O)CO + [H] | 93.0
carbamoyl: CN(C)CNC(=O)CC(N)=O | CN(C)[CH]NC(=O)CC(N)=O + [H] | 93.0
hydroxymethyl: CN(C)CNC(=O)CCO | CN(C)[CH]NC(=O)CCO + [H] | 93.8
mercapto: CN(C)CNC(=O)CS | CN(C)[CH]NC(=O)CS + [H] | 94.9

Deprotonation enthalpy

substituent: molecule | product | deprotonation enthalpy (kcal/mol)
nitro: CC(C)(C)N1CCC([N+](=O)[O-])CC1 | CC(C)(C)N1CC[C-]([N+](=O)[O-])CC1 | 356.5
formyl: CC(C)(C)N1CCC(C=O)CC1 | CC(C)(C)N1CC[C-](C=O)CC1 | 362.3
acetyl: CC(=O)C1CCN(C(C)(C)C)CC1 | CC(=O)[C-]1CCN(C(C)(C)C)CC1 | 367.1
carboxy: CC(C)(C)N1CCC(C(=O)O)CC1 | CC(C)(C)N1CC[C-](C(=O)O)CC1 | 367.8
methylsulfonyl: CC(C)(C)N1CCC(S(C)(=O)=O)CC1 | CC(C)(C)N1CC[C-](S(C)(=O)=O)CC1 | 368.6
methoxycarbonyl: COC(=O)C1CCN(C(C)(C)C)CC1 | COC(=O)[C-]1CCN(C(C)(C)C)CC1 | 370.7
carbamoyl: CC(C)(C)N1CCC(C(N)=O)CC1 | CC(C)(C)N1CC[C-](C(N)=O)CC1 | 374.1
cyano: CC(C)(C)N1CCC(C#N)CC1 | CC(C)(C)N1CC[C-](C#N)CC1 | 374.4

Proton affinity

substituent: molecule | product | proton affinity (kcal/mol)
H: CC(N)CS | CC([NH3+])CS | 219.9
vinyl: C=CCC(N)CS | C=CCC([NH3+])CS | 222.3
methylsulfonyl: CS(=O)(=O)CC(N)CS | CS(=O)(=O)CC([NH3+])CS | 222.6
isopropyl: CC(C)CC(N)CS | CC(C)CC([NH3+])CS | 223.6
methoxy: COCC(N)CS | COCC([NH3+])CS | 226.0
tert-butyl: CC(C)(C)CC(N)CS | CC(C)(C)CC([NH3+])CS | 226.2
acetyl: CC(=O)CC(N)CS | CC(=O)CC([NH3+])CS | 227.6
carbamoyl: NC(=O)CC(N)CS | NC(=O)CC([NH3+])CS | 229.9